Isomers, calculated (gas phase, 298.15 K, from a machine-learned potential, ±1.1 kJ/mol)

C14H21N3

isomer	relative enthalpy (kJ/mol)
c1cncc(NC[C@]23CCC[C@H]2CNCC3)c1	0.0
c1cncc(NC[C@]23CCC[C@@H]2CNCC3)c1	18.1

C9H8F2O2S

isomer	relative enthalpy (kJ/mol)
O=C1OC[C@H](C(F)F)[C@H]1c1cccs1	0.0
O=C1OC[C@H](C(F)F)[C@@H]1c1cccs1	2.4